## Bond dissociation enthalpy by substituent (computed, gas phase, 298.15 K, machine-learned potential, ±2 kJ/mol)

substituent	molecule	product	bond dissociation enthalpy (kJ/mol)
phenyl	[N-]=[N+]=NC(=O)CC(=O)NCc1ccccc1	[N-]=[N+]=NC(=O)CC(=O)[N]Cc1ccccc1 + [H]	456.4
aminomethyl	[N-]=[N+]=NC(=O)CC(=O)NCCN	[N-]=[N+]=NC(=O)CC(=O)[N]CCN + [H]	458.3
isopropyl	CC(C)CNC(=O)CC(=O)N=[N+]=[N-]	CC(C)C[N]C(=O)CC(=O)N=[N+]=[N-] + [H]	460.8
H	CNC(=O)CC(=O)N=[N+]=[N-]	C[N]C(=O)CC(=O)N=[N+]=[N-] + [H]	461.2
vinyl	C=CCNC(=O)CC(=O)N=[N+]=[N-]	C=CC[N]C(=O)CC(=O)N=[N+]=[N-] + [H]	462.4
bromo	[N-]=[N+]=NC(=O)CC(=O)NCBr	[N-]=[N+]=NC(=O)CC(=O)[N]CBr + [H]	466.7
formyl	[N-]=[N+]=NC(=O)CC(=O)NCC=O	[N-]=[N+]=NC(=O)CC(=O)[N]CC=O + [H]	466.8

substituent	molecule	product	bond dissociation enthalpy (kJ/mol)
4-methylphenyl	CC(=O)NC=C=Cc1ccc(C)cc1	CC(=O)NC=C=[C]c1ccc(C)cc1 + [H]	344.9
methyl	CC=C=CNC(C)=O	C[C]=C=CNC(C)=O + [H]	348.2
H	C=C=CNC(C)=O	[CH]=C=CNC(C)=O + [H]	358.4
hydroxymethyl	CC(=O)NC=C=CCO	CC(=O)NC=C=[C]CO + [H]	360.8
formyl	CC(=O)NC=C=CC=O	CC(=O)NC=C=[C]C=O + [H]	361.0
chloro	CC(=O)NC=C=CCl	CC(=O)NC=C=[C]Cl + [H]	373.0
carbamoyl	CC(=O)NC=C=CC(N)=O	CC(=O)NC=C=[C]C(N)=O + [H]	378.2

substituent	molecule	product	bond dissociation enthalpy (kJ/mol)
cyclopropyl	CN(C)COC(=O)c1cccc(C2CC2)c1	CN(C)C[O] + O=[C]c1cccc(C2CC2)c1	418.1
dimethylamino	CN(C)COC(=O)c1cccc(N(C)C)c1	CN(C)C[O] + CN(C)c1cccc([C]=O)c1	418.8
amino	CN(C)COC(=O)c1cccc(N)c1	CN(C)C[O] + Nc1cccc([C]=O)c1	419.1
aminomethyl	CN(C)COC(=O)c1cccc(CN)c1	CN(C)C[O] + NCc1cccc([C]=O)c1	419.3
vinyl	C=Cc1cccc(C(=O)OCN(C)C)c1	C=Cc1cccc([C]=O)c1 + CN(C)C[O]	419.4
methyl	Cc1cccc(C(=O)OCN(C)C)c1	Cc1cccc([C]=O)c1 + CN(C)C[O]	419.4
ethyl	CCc1cccc(C(=O)OCN(C)C)c1	CCc1cccc([C]=O)c1 + CN(C)C[O]	419.6
hydroxy	CN(C)COC(=O)c1cccc(O)c1	CN(C)C[O] + O=[C]c1cccc(O)c1	419.6
isopropyl	CC(C)c1cccc(C(=O)OCN(C)C)c1	CC(C)c1cccc([C]=O)c1 + CN(C)C[O]	419.7
tert-butyl	CN(C)COC(=O)c1cccc(C(C)(C)C)c1	CN(C)C[O] + CC(C)(C)c1cccc([C]=O)c1	419.7
methoxy	COc1cccc(C(=O)OCN(C)C)c1	COc1cccc([C]=O)c1 + CN(C)C[O]	419.8
H	CN(C)COC(=O)c1ccccc1	CN(C)C[O] + O=[C]c1ccccc1	419.9
methylthio	CSc1cccc(C(=O)OCN(C)C)c1	CSc1cccc([C]=O)c1 + CN(C)C[O]	420.2
hydroxymethyl	CN(C)COC(=O)c1cccc(CO)c1	CN(C)C[O] + O=[C]c1cccc(CO)c1	420.5
mercapto	CN(C)COC(=O)c1cccc(S)c1	CN(C)C[O] + O=[C]c1cccc(S)c1	420.6
acetyl	CC(=O)c1cccc(C(=O)OCN(C)C)c1	CC(=O)c1cccc([C]=O)c1 + CN(C)C[O]	421.3
acetoxy	CC(=O)Oc1cccc(C(=O)OCN(C)C)c1	CC(=O)Oc1cccc([C]=O)c1 + CN(C)C[O]	421.3
ethynyl	C#Cc1cccc(C(=O)OCN(C)C)c1	C#Cc1cccc([C]=O)c1 + CN(C)C[O]	421.9
methoxycarbonyl	COC(=O)c1cccc(C(=O)OCN(C)C)c1	COC(=O)c1cccc([C]=O)c1 + CN(C)C[O]	422.0
fluoro	CN(C)COC(=O)c1cccc(F)c1	CN(C)C[O] + O=[C]c1cccc(F)c1	422.1
chloro	CN(C)COC(=O)c1cccc(Cl)c1	CN(C)C[O] + O=[C]c1cccc(Cl)c1	422.5
carboxy	CN(C)COC(=O)c1cccc(C(=O)O)c1	CN(C)C[O] + O=[C]c1cccc(C(=O)O)c1	422.5
bromo	CN(C)COC(=O)c1cccc(Br)c1	CN(C)C[O] + O=[C]c1cccc(Br)c1	422.6
carbamoyl	CN(C)COC(=O)c1cccc(C(N)=O)c1	CN(C)C[O] + NC(=O)c1cccc([C]=O)c1	422.8
formyl	CN(C)COC(=O)c1cccc(C=O)c1	CN(C)C[O] + O=[C]c1cccc(C=O)c1	423.2
trifluoromethyl	CN(C)COC(=O)c1cccc(C(F)(F)F)c1	CN(C)C[O] + O=[C]c1cccc(C(F)(F)F)c1	424.2
cyano	CN(C)COC(=O)c1cccc(C#N)c1	CN(C)C[O] + N#Cc1cccc([C]=O)c1	424.5
methylsulfonyl	CN(C)COC(=O)c1cccc(S(C)(=O)=O)c1	CN(C)C[O] + CS(=O)(=O)c1cccc([C]=O)c1	425.8
nitro	CN(C)COC(=O)c1cccc([N+](=O)[O-])c1	CN(C)C[O] + O=[C]c1cccc([N+](=O)[O-])c1	426.3